Geometry, computed (gas phase, Å, at the energy minimum)

29
C12H10F4N2S
F 5.144 -2.285 -1.774
C -2.398 2.870 2.311
H -3.130 2.856 3.114
S 1.591 -1.366 0.728
C 1.025 -0.719 -0.796
C -2.466 -0.925 1.906
F 3.707 -2.387 -3.378
H -3.382 0.484 3.241
H -1.512 0.916 -2.125
N 1.867 -0.816 -1.787
H 3.863 -2.299 0.474
C 4.111 -1.650 -2.340
C 3.066 -1.804 -0.051
H -2.924 -1.783 2.374
H -1.444 -2.082 0.400
H -2.764 3.517 1.516
C -1.045 0.007 0.198
H 0.184 1.422 -2.293
C -2.154 1.480 1.805
C -1.314 1.267 0.721
C -1.638 -1.099 0.806
F 4.571 -0.497 -2.832
H -0.354 -0.104 -3.005
C -2.724 0.353 2.392
C -0.483 0.572 -2.164
H -1.477 3.313 2.689
C 3.012 -1.434 -1.352
N -0.199 -0.140 -0.923
F -0.731 2.332 0.146

Structure: Cc1cccc(N(C)c2nc(C(F)(F)F)cs2)c1F